## Electron affinities of radicals (calculated, isolated molecules, 298.15 K, ±1.9 kJ/mol)

radical: anion | electron affinity (kJ/mol)
[O]c1c[nH]c(C=O)n1: O=Cc1nc([O-])c[nH]1 | 228
O=Cc1nc([S])c[nH]1: O=Cc1nc([S-])c[nH]1 | 237
O=CC1=NC(O)=C[N]1: O=Cc1nc(O)c[n-]1 | 291
O=CC1=NC(S)=C[N]1: O=Cc1nc(S)c[n-]1 | 311
O=CC1=NC(Cl)=C[N]1: O=Cc1nc(Cl)c[n-]1 | 344